# Computed conformers of CC#C[C@H]1CC[C@H](c2ccc(N)cc2)CC1 (gas phase, atoms numbered as in the SMILES, hydrogens last, from a machine-learned potential, ±0.4 kJ/mol)

{"conformer": "1", "shape": "C6-C7-C8-C9 120°; C10-C11-N12-H28 -156°; C3 on C4 equatorial; C8 on C7 equatorial", "delta_e_kj_per_mol": 0.0}
{"conformer": "2", "shape": "C6-C7-C8-C9 119°; C10-C11-N12-H28 -27°; C3 on C4 equatorial; C8 on C7 equatorial", "delta_e_kj_per_mol": 0.0}
{"conformer": "3", "shape": "C6-C7-C8-C9 89°; C10-C11-N12-H28 156°", "delta_e_kj_per_mol": 28.9}
{"conformer": "4", "shape": "C6-C7-C8-C9 90°; C10-C11-N12-H28 -28°", "delta_e_kj_per_mol": 29.0}
{"conformer": "5", "shape": "C6-C7-C8-C9 -67°; C10-C11-N12-H28 156°", "delta_e_kj_per_mol": 29.2}